## Deprotonation enthalpies (computed, gas phase, 298.15 K, ±2 kJ/mol)

### C=C(C1CO1)S(C)(=O)=O

| ion formed | atom | deprotonation enthalpy (kJ/mol) |
| --- | --- | --- |
| C=C(C1CO1)S([CH2-])(=O)=O | C | 1507 |

### C=C(CC#N)C1CO1

| ion formed | atom | deprotonation enthalpy (kJ/mol) |
| --- | --- | --- |
| C=C([CH-]C#N)C1CO1 | C | 1473 |